Calculated proton affinities (isolated molecules, 298.15 K, ±0.6 kcal/mol):

CC(C)(C)CC(=N)OCc1ccncc1

ion formed,atom,proton affinity (kcal/mol)
CC(C)(C)CC(=[NH2+])OCc1ccncc1,N,230.2
CC(C)(C)CC(=N)OCc1cc[nH+]cc1,N,224.4
CC(C)(C)CC(=N)[OH+]Cc1ccncc1,O,189.8

CC(C)(C)COC(=N)CN

ion formed,atom,proton affinity (kcal/mol)
CC(C)(C)COC(=[NH2+])CN,N,233.3
CC(C)(C)COC(=N)C[NH3+],N,224.7

CC(C)CC(=N)OCc1ccc([N+](=O)[O-])cc1

ion formed,atom,proton affinity (kcal/mol)
CC(C)CC(=[NH2+])OCc1ccc([N+](=O)[O-])cc1,N,223.6
CC(C)CC(=N)[OH+]Cc1ccc([N+](=O)[O-])cc1,O,186.2

CC(C)COC(=N)CC(=O)O

ion formed,atom,proton affinity (kcal/mol)
CC(C)COC(=[NH2+])CC(=O)O,N,229.2
CC(C)C[OH+]C(=N)CC(=O)O,O,199.4